**Bonds broken and formed, calculated (gas phase, 298.15 K, bond dissociation enthalpies in kJ/mol, machine-learned potential, ±2 kJ/mol)**

CC(=O)C(CO)Cc1cccs1 + hydrogen chloride (Cl) → CC(=O)C(CO)C(Cl)c1cccs1 + hydrogen ([H][H]); broken C-H in CC(=O)C(CO)Cc1cccs1 353.4, Cl-H in hydrogen chloride (Cl) 431.1; formed C-Cl in CC(=O)C(CO)C(Cl)c1cccs1 283.9, H-H in hydrogen ([H][H]) 435.4; ΔH 784.5 - 719.3 = 65.2 kJ/mol

CCCC(C)(C)SC + hydrogen ([H][H]) → propane (CCC) + CSC(C)C; broken C-C in CCCC(C)(C)SC 341.3, H-H in hydrogen ([H][H]) 435.4; formed C-H in propane (CCC) 424.1, C-H in CSC(C)C 386.3; ΔH 776.7 - 810.4 = -33.7 kJ/mol